# Calculated electron affinities of radicals (gas phase, 298.15 K, ±0.6 kcal/mol)

{"radical": "N[C](C(=O)NCCl)c1ccccc1", "anion": "N[C-](C(=O)NCCl)c1ccccc1", "electron_affinity_kcal_per_mol": 41.8}
{"radical": "CSC[CH]C=O", "anion": "CSC[CH-]C=O", "electron_affinity_kcal_per_mol": 49.9}
{"radical": "CC(C)C1=CC(F)=N[N]1", "anion": "CC(C)c1cc(F)n[n-]1", "electron_affinity_kcal_per_mol": 68.8}
{"radical": "N#C[CH]C(=O)c1cccc(C(=O)O)c1", "anion": "N#C[CH-]C(=O)c1cccc(C(=O)O)c1", "electron_affinity_kcal_per_mol": 74.0}
{"radical": "NC(C(=O)[N]CCl)c1ccccc1", "anion": "NC(C(=O)[N-]CCl)c1ccccc1", "electron_affinity_kcal_per_mol": 82.5}
{"radical": "N#CCC(=O)c1cccc(C([O])=O)c1", "anion": "N#CCC(=O)c1cccc(C(=O)[O-])c1", "electron_affinity_kcal_per_mol": 96.6}